## Geometry and vibrations (computed, isolated molecules, Å, at the energy minimum)

### OB(O)[C@@]12CCN[C@]13C[C@@H](NCOCC1CCC1)C[C@@H]3CO2, C15H27BN2O4

49
OB(O)[C@@]12CCN[C@]13C[C@@H](NCOCC1CCC1)C[C@@H]3CO2 C15H27BN2O4
N 0.9065 -0.1388 0.5314
H 2.5885 1.0262 0.3294
C -0.8951 -1.7933 0.6958
H -4.0863 2.8687 1.5409
N -1.2527 1.3221 2.2161
H -0.0692 -0.9652 -1.1612
H -1.0324 1.4054 -0.4010
C -1.9152 0.3614 1.3370
H 6.2547 -0.7443 -4.0065
H -2.0593 3.2151 2.7410
O -4.0476 -0.1370 0.6680
H -5.4119 0.3084 4.1647
H 1.1068 1.7187 -0.3703
H -1.9248 -1.4312 2.6072
C 4.2274 0.1776 -3.6076
C 4.5319 -1.9031 -3.1131
H 4.6998 -2.5684 -2.2661
C -0.2985 -0.6480 -0.1406
H -0.2567 1.3378 2.0393
H 2.4894 -1.5801 -1.1564
C 5.4668 -0.6799 -3.2603
H -1.3040 -2.5676 0.0463
C 1.6784 0.8026 -0.2362
C -1.9093 2.6211 1.8412
H 4.1416 1.1622 -3.1530
H -1.2858 3.1997 1.1578
H -4.0682 -1.8606 1.8166
H -2.1649 0.9673 3.7630
H 1.4882 -0.9127 0.8236
H 4.4955 -2.4976 -4.0236
C -3.4600 -1.3997 1.0344
H 3.8224 -0.4229 -0.9815
H 4.0917 0.2709 -4.6833
C -1.3923 0.4177 -0.1144
O -5.2016 0.3433 3.2284
H -0.1259 -2.2643 1.3097
H -2.1893 0.1383 -0.8042
C -1.9960 -1.1513 1.5579
H 2.4407 -1.1936 -3.5881
B -3.8817 0.6243 3.0430
H -3.2167 2.3762 0.0835
C 2.9364 -0.6731 -1.5833
C 3.3297 -0.9327 -3.0156
H -3.4822 -2.0353 0.1507
C -3.3659 0.7764 1.5225
C -3.2695 2.2557 1.1653
O -3.0661 0.7921 4.1120
O 2.0204 0.4018 -1.5502
H 5.9120 -0.3906 -2.3103

Frequencies (harmonic, cm-1): 17, 22, 28, 54, 71, 79, 95, 107, 137, 154, 176, 192, 214, 230, 248, 264, 299, 317, 325, 366, 383, 400, 429, 441, 466, 476, 506, 547, 561, 608, 628, 659, 670, 674, 729, 732, 755, 770, 793, 811, 830, 840, 858, 877, 895, 904, 912, 923, 930, 932, 955, 957, 966, 971, 980, 990, 994, 1003, 1019, 1029, 1040, 1067, 1071, 1084, 1109, 1113, 1117, 1127, 1137, 1152, 1170, 1175, 1181, 1187, 1192, 1210, 1215, 1236, 1244, 1254, 1256, 1257, 1262, 1265, 1273, 1274, 1285, 1286, 1293, 1303, 1324, 1326, 1342, 1361, 1365, 1369, 1379, 1389, 1409, 1413, 1418, 1435, 1449, 1482, 1483, 1488, 1490, 1502, 1510, 1512, 1514, 1521, 1522, 1530, 2959, 2999, 3018, 3029, 3030, 3043, 3047, 3056, 3063, 3066, 3069, 3073, 3085, 3088, 3092, 3093, 3106, 3108, 3111, 3116, 3120, 3123, 3136, 3402, 3534, 3535, 3845
Zero-point energy: 270.9 kcal/mol
Entropy at 298.15 K (vibrations below 60 cm^-1 counted as 60): 616.5 J/(mol K)
Rotational constants (GHz): 0.852, 0.112, 0.108

### OB(O)[C@@]12CCS[C@]1(C(F)(F)F)[C@]2(C(F)F)C(F)(F)F, C8H7BF8O2S

27
OB(O)[C@@]12CCS[C@]1(C(F)(F)F)[C@]2(C(F)F)C(F)(F)F C8H7BF8O2S
F -0.5144 -2.5424 -1.6222
F 2.6188 -0.4975 -0.3259
H -1.5469 2.9821 1.3458
O 1.1382 -0.6566 2.5074
C 2.1383 0.7508 -0.4593
H 1.4078 -1.3506 3.1141
C -1.5644 -0.0243 -1.7814
B 0.3923 -1.1260 1.4788
H -0.4576 -2.7126 0.6788
C -0.2644 -0.2756 -1.0146
C -0.2049 -0.0445 0.4899
C 0.6230 0.8233 -0.4248
F -2.5152 -0.8451 -1.3041
F 0.9504 -1.3594 -2.7426
H -0.0373 2.3539 2.0421
F -1.4176 -0.2947 -3.0760
C -1.2916 0.8159 1.1664
F 2.6110 1.2322 -1.6084
S 0.0837 2.5365 -0.3517
F -2.0538 1.2054 -1.6936
H -2.2288 0.7805 0.6180
H 1.1884 -1.9015 -0.8607
H -1.4889 0.4453 2.1729
O 0.1117 -2.4541 1.4070
F 2.6667 1.4583 0.5331
C 0.4117 -1.5425 -1.5210
C -0.7563 2.2432 1.2321

Frequencies (harmonic, cm-1): 46, 56, 61, 67, 76, 85, 109, 131, 171, 178, 194, 221, 228, 251, 282, 292, 298, 311, 320, 339, 359, 410, 497, 499, 529, 540, 557, 565, 570, 580, 615, 632, 680, 695, 706, 749, 755, 774, 803, 875, 932, 977, 984, 1015, 1026, 1041, 1059, 1082, 1100, 1129, 1166, 1176, 1195, 1200, 1208, 1225, 1244, 1282, 1311, 1316, 1344, 1354, 1417, 1429, 1444, 1478, 1484, 1512, 3064, 3071, 3126, 3142, 3203, 3848, 3848
Zero-point energy: 105.1 kcal/mol
Entropy at 298.15 K (vibrations below 60 cm^-1 counted as 60): 585.1 J/(mol K)
Rotational constants (GHz): 0.396, 0.322, 0.301

### OB(O)[C@@]12CN(CCCc3cscn3)[C@@H]3N[C@@]31[C@H](F)CCN2, C13H20BFN4O2S

42
OB(O)[C@@]12CN(CCCc3cscn3)[C@@H]3N[C@@]31[C@H](F)CCN2 C13H20BFN4O2S
H 2.3879 3.5688 -1.1926
C 1.0333 1.3152 -0.7558
C -1.0269 -1.1278 2.3251
H 1.0903 4.1889 -3.2047
N -1.6092 -3.8310 3.6128
C 2.3261 1.4656 -1.4807
H 2.4175 0.7184 -2.2727
C 0.6338 0.4949 0.3764
B -0.3983 0.4233 -2.7578
H -1.4944 2.1802 -0.0066
H 0.0141 -0.9987 2.6312
H -0.3218 3.5590 -1.4675
C -1.3158 1.2771 -0.6005
H -2.2556 0.9559 -1.0487
C -1.1836 -2.4606 1.5963
H -0.5510 -2.4876 0.7094
H 0.9011 -4.5283 1.5139
N -0.1942 2.8812 -2.2130
O -0.7365 0.7838 -4.0209
N 0.9043 1.9436 0.5864
H -1.6043 -5.2174 5.1901
C -0.8473 -3.6141 2.4845
H 1.8448 2.0299 0.9641
N -0.7661 0.1910 0.2365
H -1.6143 -1.1579 3.2435
H 1.2624 -0.2370 0.8612
C -0.1931 1.5407 -1.6254
C -1.4878 0.0620 1.5009
H -0.3243 -1.0101 -1.4952
C 0.1813 -4.4952 2.3137
H -1.3883 0.9853 2.0864
C -1.1627 -4.8572 4.2744
C 1.0898 3.1501 -2.8794
H 1.1381 2.5345 -3.7801
H -0.8491 1.7396 -4.0530
C 2.3471 2.8781 -2.0373
H -2.5446 -0.0585 1.2536
F 3.4000 1.2794 -0.6143
S 0.2075 -5.6347 3.5898
O -0.3305 -0.8977 -2.4554
H 3.2379 3.0308 -2.6464
H -2.2174 -2.5631 1.2578

Frequencies (harmonic, cm-1): 15, 21, 30, 56, 73, 86, 101, 119, 148, 160, 163, 205, 237, 268, 283, 292, 300, 330, 350, 371, 377, 391, 439, 456, 490, 498, 534, 572, 598, 603, 614, 662, 671, 672, 686, 704, 726, 735, 747, 774, 782, 832, 849, 857, 865, 875, 894, 900, 908, 937, 951, 957, 978, 991, 1029, 1039, 1054, 1060, 1064, 1082, 1093, 1104, 1114, 1128, 1136, 1157, 1164, 1168, 1187, 1199, 1228, 1237, 1244, 1263, 1276, 1282, 1295, 1305, 1316, 1333, 1341, 1353, 1363, 1383, 1389, 1399, 1403, 1406, 1422, 1456, 1466, 1482, 1483, 1491, 1500, 1501, 1505, 1510, 1518, 1565, 2984, 3006, 3034, 3043, 3044, 3047, 3056, 3064, 3085, 3090, 3104, 3105, 3110, 3201, 3230, 3255, 3480, 3482, 3714, 3795
Zero-point energy: 216.7 kcal/mol
Entropy at 298.15 K (vibrations below 60 cm^-1 counted as 60): 608.7 J/(mol K)
Rotational constants (GHz): 0.561, 0.111, 0.107

### OB(O)[C@@]12NCC[C@@H]1CC[C@H]2O[C@@H]1C[C@@H]2CCS[C@@H]2CS1, C14H24BNO3S2

45
OB(O)[C@@]12NCC[C@@H]1CC[C@H]2O[C@@H]1C[C@@H]2CCS[C@@H]2CS1 C14H24BNO3S2
C -1.2150 3.1787 -3.3563
H -0.6093 1.3357 1.2371
H -0.9191 -3.3749 2.1787
H -0.5208 -2.7217 4.4516
C 0.9000 -0.9781 0.7363
S 1.3939 -0.3367 -2.3423
H 2.1617 0.7830 3.7246
C -0.7517 -2.4021 1.7157
H -1.2614 -0.6549 2.9168
S -2.0804 1.0142 -4.6313
B 0.7717 1.0131 2.5052
H -1.4489 0.9507 -1.5645
C -2.5367 2.5041 -3.6935
H 0.2097 -1.1230 -4.2375
C -0.0365 -0.4212 -3.4432
C -0.4114 -1.3198 2.7692
H -0.8359 3.6842 -4.2454
H -1.3352 3.9235 -2.5678
H 0.0688 -1.1065 4.8660
H 1.2209 -3.0694 1.0835
H 0.1445 -2.7384 -0.2747
H -0.6603 2.3517 -0.8470
C -0.3571 0.9639 -4.0010
H 2.7439 -1.3959 2.3719
O -0.0224 -0.1930 -0.0361
C 0.5804 0.6242 -1.0206
O 1.6177 1.5285 3.4255
C 0.0808 -1.8846 4.1014
N 1.9809 -1.1367 2.9832
H 1.9038 -0.8621 0.3197
H 2.1323 -2.3791 4.6832
H -3.0885 2.2257 -2.7972
C 0.8357 -0.5588 2.2142
H 1.5411 -3.2209 3.2451
C 1.5165 -2.2712 3.7917
H -3.1743 3.1252 -4.3175
O -0.1255 1.8393 1.8987
H 0.7823 2.4723 -2.9646
H 0.3113 1.1774 -4.8342
H 1.3831 1.2154 -0.5696
H -1.6653 -2.1278 1.1900
C -0.5238 1.5318 -1.5548
C -0.2370 2.0822 -2.9475
H -0.8834 -0.8276 -2.8918
C 0.4187 -2.4201 0.7289

Frequencies (harmonic, cm-1): 15, 28, 37, 47, 82, 96, 119, 127, 156, 168, 197, 207, 221, 256, 298, 301, 324, 338, 348, 366, 400, 417, 443, 464, 486, 533, 549, 571, 577, 600, 635, 658, 661, 693, 704, 712, 719, 752, 776, 804, 835, 850, 850, 889, 892, 905, 920, 937, 948, 954, 959, 966, 993, 1000, 1016, 1022, 1043, 1051, 1068, 1074, 1087, 1087, 1095, 1101, 1114, 1120, 1136, 1153, 1160, 1172, 1181, 1194, 1206, 1211, 1226, 1240, 1259, 1265, 1282, 1291, 1302, 1316, 1318, 1318, 1333, 1336, 1348, 1352, 1353, 1360, 1365, 1368, 1394, 1403, 1412, 1438, 1472, 1475, 1484, 1488, 1495, 1501, 1502, 1505, 1536, 2994, 3025, 3037, 3042, 3044, 3053, 3054, 3057, 3060, 3066, 3067, 3076, 3080, 3089, 3090, 3096, 3102, 3114, 3122, 3127, 3127, 3531, 3666, 3805
Zero-point energy: 242.1 kcal/mol
Entropy at 298.15 K (vibrations below 60 cm^-1 counted as 60): 599.2 J/(mol K)
Rotational constants (GHz): 0.577, 0.139, 0.129

### OB(O)[C@@]12NCN[C@]1(/N=N\c1nnsn1)CCS2, C6H10BN7O2S2

28
OB(O)[C@@]12NCN[C@]1(/N=N\c1nnsn1)CCS2 C6H10BN7O2S2
C -1.3685 1.7009 -1.2883
H 1.0509 1.6337 -0.0111
H -0.7636 2.5950 -1.1422
H -0.2820 -0.9720 2.2369
H -1.1020 -0.2800 -2.1158
C -1.2517 -0.1863 0.6534
N 0.4440 -1.4814 -0.4964
S 4.7234 0.2802 -0.1226
N 2.8096 0.0935 -1.5757
H 0.0557 1.8955 2.0083
H -2.5753 -1.4760 2.4284
H 0.3402 0.7437 -2.2573
H -2.0968 1.9010 -2.0694
C 0.4214 0.8839 1.8347
N 3.6605 -0.8442 0.3485
N -0.6706 -0.0663 1.9884
O -2.5944 -1.8679 -0.7111
H 1.2121 0.6533 2.5465
C -0.5061 0.4858 -1.6211
N 1.6473 -1.7632 -0.5311
C -0.0389 -0.0795 -0.2925
S -2.2476 1.3225 0.2631
N 3.9105 0.7644 -1.4798
H -3.2567 -2.5605 -0.6649
O -2.8341 -1.9420 1.6295
C 2.6758 -0.7721 -0.5166
N 0.8951 0.7444 0.4409
B -2.2582 -1.4064 0.5172

Frequencies (harmonic, cm-1): 36, 47, 57, 78, 96, 117, 141, 148, 178, 195, 244, 269, 287, 322, 342, 364, 421, 471, 502, 510, 533, 550, 574, 594, 606, 622, 638, 654, 668, 706, 716, 763, 794, 826, 849, 867, 889, 902, 949, 978, 996, 1008, 1014, 1030, 1041, 1046, 1056, 1107, 1129, 1147, 1168, 1186, 1217, 1251, 1260, 1299, 1309, 1345, 1388, 1396, 1441, 1445, 1463, 1467, 1494, 1507, 1527, 1615, 3058, 3062, 3071, 3108, 3123, 3134, 3470, 3561, 3839, 3860
Zero-point energy: 126.0 kcal/mol
Entropy at 298.15 K (vibrations below 60 cm^-1 counted as 60): 539.2 J/(mol K)
Rotational constants (GHz): 0.762, 0.235, 0.225